Interaction energies, calculated (isolated molecules, molecules kept rigid in the shapes that they have in contact, zero with the same shapes far apart, ±0.004 eV):

**C=COCF and F (hydrogen fluoride), O···H**

| distance (Å) | energy (eV) |
| --- | --- |
| 1.34 | 0.007 |
| 1.54 | -0.248 |
| 1.74 | -0.299 |
| 1.94 | -0.275 |
| 2.14 | -0.229 |
| 2.44 | -0.161 |
| 2.74 | -0.111 |
| 3.24 | -0.060 |
| 3.74 | -0.034 |
| 4.74 | -0.013 |
| 5.74 | -0.006 |
| 7.74 | -0.002 |

**CSC (dimethyl sulfide) and OCCO (ethylene glycol), S···H**

| distance (Å) | energy (eV) |
| --- | --- |
| 1.97 | -0.149 |
| 2.17 | -0.283 |
| 2.37 | -0.314 |
| 2.57 | -0.297 |
| 2.77 | -0.261 |
| 3.07 | -0.202 |
| 3.37 | -0.150 |
| 3.87 | -0.089 |
| 4.37 | -0.053 |
| 5.37 | -0.021 |
| 6.37 | -0.008 |
| 8.37 | -0.002 |

**NC(N)=[NH2+] (guanidinium) and OC=O, H···O**

| distance (Å) | energy (eV) |
| --- | --- |
| 1.56 | -0.571 |
| 1.76 | -0.755 |
| 1.96 | -0.796 |
| 2.16 | -0.771 |
| 2.36 | -0.718 |
| 2.66 | -0.621 |
| 2.96 | -0.528 |
| 3.46 | -0.400 |
| 3.96 | -0.308 |
| 4.96 | -0.195 |
| 5.96 | -0.133 |
| 7.96 | -0.073 |

**c1cnc[nH]1 and S=C=S (carbon disulfide), C···S**

| distance (Å) | energy (eV) |
| --- | --- |
| 3.21 | -0.064 |
| 3.41 | -0.125 |
| 3.61 | -0.139 |
| 3.81 | -0.132 |
| 4.01 | -0.116 |
| 4.31 | -0.089 |
| 4.61 | -0.067 |
| 5.11 | -0.039 |
| 5.61 | -0.022 |
| 6.61 | -0.009 |
| 7.61 | -0.004 |
| 9.61 | -0.001 |

**CON1CC1 and COC (dimethyl ether), C···O**

| distance (Å) | energy (eV) |
| --- | --- |
| 2.89 | -0.059 |
| 3.09 | -0.147 |
| 3.29 | -0.167 |
| 3.49 | -0.158 |
| 3.69 | -0.137 |
| 3.99 | -0.104 |
| 4.29 | -0.076 |
| 4.79 | -0.045 |
| 5.29 | -0.028 |
| 6.29 | -0.011 |
| 7.29 | -0.005 |
| 9.29 | -0.002 |

**c1ccoc1 (furan) and CF (fluoromethane), C···C**

| distance (Å) | energy (eV) |
| --- | --- |
| 2.94 | -0.031 |
| 3.14 | -0.094 |
| 3.34 | -0.107 |
| 3.54 | -0.100 |
| 3.74 | -0.085 |
| 4.04 | -0.062 |
| 4.34 | -0.044 |
| 4.84 | -0.024 |
| 5.34 | -0.014 |
| 6.34 | -0.005 |
| 7.34 | -0.002 |
| 9.34 | 0.000 |